Deprotonation enthalpies, computed (gas phase, 298.15 K, ±0.5 kcal/mol)

CC(=O)SCO:

ion formed,atom,deprotonation enthalpy (kcal/mol)
[CH2-]C(=O)SCO,C,353.6

CS(=O)(=O)CSC1COC(S(C)(=O)=O)O1:

ion formed,atom,deprotonation enthalpy (kcal/mol)
CS(=O)(=O)[CH-]SC1COC(S(C)(=O)=O)O1,C,342.9
[CH2-]S(=O)(=O)CSC1COC(S(C)(=O)=O)O1,C,353.3
[CH2-]S(=O)(=O)C1OCC(SCS(C)(=O)=O)O1,C,353.8
CS(=O)(=O)CSC1CO[C-](S(C)(=O)=O)O1,C,359.8

NCC1CC([N+](=O)[O-])OC1=O:

ion formed,atom,deprotonation enthalpy (kcal/mol)
NCC1C[C-]([N+](=O)[O-])OC1=O,C,351.5
NC[C-]1CC([N+](=O)[O-])OC1=O,C,352.9
[NH-]CC1CC([N+](=O)[O-])OC1=O,N,376.4

COC(=O)C(NC(=O)c1ccccc1)[N+](=O)[O-]:

ion formed,atom,deprotonation enthalpy (kcal/mol)
COC(=O)C([N-]C(=O)c1ccccc1)[N+](=O)[O-],N,335.3
COC(=O)[C-](NC(=O)c1ccccc1)[N+](=O)[O-],C,335.8

ON=Cc1cnnnc1:

ion formed,atom,deprotonation enthalpy (kcal/mol)
[O-]N=Cc1cnnnc1,O,333.8